Enthalpies of isomers (calculated, gas phase, 298.15 K)

C8H14O5S2 (±1 kJ/mol):

{"isomer": "CS(=O)(=O)[C@H]1CCC(=O)[C@@H](S(C)(=O)=O)C1", "relative_enthalpy_kj_per_mol": 16}
{"isomer": "CS(=O)(=O)[C@H]1CCC(=O)[C@H](S(C)(=O)=O)C1", "relative_enthalpy_kj_per_mol": 0}

C8H10 (±1.5 kJ/mol):

{"isomer": "C=CC#CCC(=C)C", "relative_enthalpy_kj_per_mol": 0}
{"isomer": "CC#CC#CCCC", "relative_enthalpy_kj_per_mol": 29}
{"isomer": "C#CCCC#CCC", "relative_enthalpy_kj_per_mol": 62}

C9H17NO3 (±1 kJ/mol):

{"isomer": "CC(C)(C)[C@H]1CCC[C@@H]([N+](=O)[O-])O1", "relative_enthalpy_kj_per_mol": 9}
{"isomer": "CC(C)(C)[C@H]1CCC[C@H]([N+](=O)[O-])O1", "relative_enthalpy_kj_per_mol": 0}

C7H15NO2 (±0.8 kJ/mol):

{"isomer": "CCC/N=C(\\COC)OC", "relative_enthalpy_kj_per_mol": 0}
{"isomer": "CCC/N=C(/COC)OC", "relative_enthalpy_kj_per_mol": 12}

C7H16ClO2P (±2 kJ/mol):

{"isomer": "COC(CCCl)(OC)P(C)C", "relative_enthalpy_kj_per_mol": 21}
{"isomer": "COC(CCl)(CP(C)C)OC", "relative_enthalpy_kj_per_mol": 0}

C10H12N4O6 (±1.3 kJ/mol):

{"isomer": "C=C[C@H]1[C@@H](CN)OCO[C@]1(C(=O)O)C(=O)c1nnon1", "relative_enthalpy_kj_per_mol": 0}
{"isomer": "C=C[C@H]1[C@@H](CN)OCO[C@@]1(C(=O)O)C(=O)c1nnon1", "relative_enthalpy_kj_per_mol": 4}
{"isomer": "C=C[C@H]1[C@H](CN)OCO[C@]1(C(=O)O)C(=O)c1nnon1", "relative_enthalpy_kj_per_mol": 0}
{"isomer": "C=C[C@H]1[C@H](CN)OCO[C@@]1(C(=O)O)C(=O)c1nnon1", "relative_enthalpy_kj_per_mol": 13}

C11H22N2OS (±1 kJ/mol):

{"isomer": "CO[C@H]1CS[C@@]2(N(C)C)NCCCC[C@@H]12", "relative_enthalpy_kj_per_mol": 0}
{"isomer": "CO[C@H]1CS[C@]2(N(C)C)NCCCC[C@@H]12", "relative_enthalpy_kj_per_mol": 18}
{"isomer": "CO[C@H]1CS[C@]2(N(C)C)NCCCC[C@H]12", "relative_enthalpy_kj_per_mol": 5}
{"isomer": "CO[C@H]1CS[C@@]2(N(C)C)NCCCC[C@H]12", "relative_enthalpy_kj_per_mol": 7}

C11H10O4 (±1 kJ/mol):

{"isomer": "O=CCOC(=O)/C=C/Oc1ccccc1", "relative_enthalpy_kj_per_mol": 0}
{"isomer": "O=CCOC(=O)/C=C\\Oc1ccccc1", "relative_enthalpy_kj_per_mol": 14}